# Conformers, calculated (gas phase, atoms numbered as in the SMILES, hydrogens last, ±0.4 kJ/mol)

## CS/C=C/c1c(OC(F)(F)F)cc(B(O)O)c2nc(C)ncc12

| conformer | shape | ΔE (kJ/mol) |
| --- | --- | --- |
| 1 | C1-S2-C3-C4 157°; C3-C4-C5-C6 137°; C5-C6-O7-C8 -168°; C6-O7-C8-F9 -67°; C12-C13-B14-O15 180°; hydrogen bond O15-H···N18 1.87 Å | 0.0 |
| 2 | C1-S2-C3-C4 158°; C3-C4-C5-C6 137°; C5-C6-O7-C8 163°; C6-O7-C8-F9 -50°; C12-C13-B14-O15 -180°; hydrogen bond O15-H···N18 1.84 Å | 19.5 |

## CC(=O)NC[C@@H](O)C(C)=O

| conformer | shape | ΔE (kJ/mol) |
| --- | --- | --- |
| 1 | C1-C2-N4-C5 177°; C2-N4-C5-C6 -109°; N4-C5-C6-O7 -59°; C5-C6-O7-H18 128°; C5-C6-C8-C9 58°; hydrogen bond O7-H···O10 1.96 Å | 0.0 |
| 2 | C1-C2-N4-C5 177°; C2-N4-C5-C6 76°; N4-C5-C6-O7 -74°; C5-C6-O7-H18 19°; C5-C6-C8-C9 -153°; hydrogen bond O7-H···O3 1.84 Å | 6.0 |
| 3 | C1-C2-N4-C5 175°; C2-N4-C5-C6 79°; N4-C5-C6-O7 -69°; C5-C6-O7-H18 11°; C5-C6-C8-C9 -156°; hydrogen bond O7-H···O3 1.85 Å | 6.1 |
| 4 | C1-C2-N4-C5 -172°; C2-N4-C5-C6 84°; N4-C5-C6-O7 60°; C5-C6-O7-H18 123°; C5-C6-C8-C9 59°; hydrogen bond O7-H···O10 1.99 Å | 8.5 |
| 5 | C1-C2-N4-C5 -174°; C2-N4-C5-C6 85°; N4-C5-C6-O7 59°; C5-C6-O7-H18 124°; C5-C6-C8-C9 58°; hydrogen bond O7-H···O10 1.99 Å | 8.6 |

## O=C(NCS(=O)(=O)[C@@H]1CCCC[C@@H]1CO)c1ccccc1

| conformer | shape | ΔE (kJ/mol) |
| --- | --- | --- |
| 1 | O1-C2-N3-C4 11°; C2-N3-C4-S5 99°; N3-C4-S5-O6 175°; C4-S5-C8-C9 -67°; C12-C13-C14-O15 -76°; S5 on C8 equatorial; C14 on C13 axial; hydrogen bond O15-H···O6 2.09 Å | 0.0 |
| 2 | O1-C2-N3-C4 6°; C2-N3-C4-S5 101°; N3-C4-S5-O6 44°; C4-S5-C8-C9 -58°; C12-C13-C14-O15 -177°; S5 on C8 axial; C14 on C13 equatorial; hydrogen bond O15-H···O6 2.02 Å | 0.2 |
| 3 | O1-C2-N3-C4 14°; C2-N3-C4-S5 103°; N3-C4-S5-O6 142°; C4-S5-C8-C9 172°; C12-C13-C14-O15 65°; S5 on C8 equatorial; C14 on C13 axial; hydrogen bond O15-H···O1 2.10 Å | 5.8 |
| 4 | O1-C2-N3-C4 -9°; C2-N3-C4-S5 -103°; N3-C4-S5-O6 -172°; C4-S5-C8-C9 -146°; C12-C13-C14-O15 64°; S5 on C8 axial; C14 on C13 equatorial | 13.7 |
| 5 | O1-C2-N3-C4 9°; C2-N3-C4-S5 94°; N3-C4-S5-O6 -52°; C4-S5-C8-C9 35°; C12-C13-C14-O15 -67°; S5 on C8 equatorial; C14 on C13 axial; hydrogen bond N3-H···O15 1.97 Å | 18.0 |

## O=C(NCS(=O)(=O)[C@@H]1CCCC[C@H]1CO)c1ccccc1

| conformer | shape | ΔE (kJ/mol) |
| --- | --- | --- |
| 1 | O1-C2-N3-C4 -10°; C2-N3-C4-S5 -98°; N3-C4-S5-O6 -169°; C4-S5-C8-C9 -148°; C12-C13-C14-O15 56°; S5 on C8 equatorial; C14 on C13 equatorial; hydrogen bond O15-H···O1 1.89 Å | 0.0 |
| 2 | O1-C2-N3-C4 11°; C2-N3-C4-S5 93°; N3-C4-S5-O6 -49°; C4-S5-C8-C9 -149°; C12-C13-C14-O15 69°; S5 on C8 equatorial; C14 on C13 equatorial | 19.8 |
| 3 | O1-C2-N3-C4 -149°; C2-N3-C4-S5 92°; N3-C4-S5-O6 43°; C4-S5-C8-C9 -57°; C12-C13-C14-O15 73°; S5 on C8 equatorial; C14 on C13 equatorial; hydrogen bond O15-H···O6 2.12 Å | 19.8 |
| 4 | O1-C2-N3-C4 9°; C2-N3-C4-S5 97°; N3-C4-S5-O6 177°; C4-S5-C8-C9 -69°; C12-C13-C14-O15 -65° | 25.1 |
| 5 | O1-C2-N3-C4 10°; C2-N3-C4-S5 97°; N3-C4-S5-O6 176°; C4-S5-C8-C9 -68°; C12-C13-C14-O15 -61° | 28.3 |